## Conformers of O=C(O)[C@H]1CC[C@@H]2COCN[C@H]2C[C@@H](F)C1 (calculated, gas phase, atoms numbered as in the SMILES, hydrogens last, ±0.4 kJ/mol)

conformer,shape,relative energy (kJ/mol)
1,O1-C2-O3-H17 0°; O1-C2-C4-C5 122°; C6 on C7 equatorial; C13 on C12 equatorial,0.00
2,O1-C2-O3-H17 1°; O1-C2-C4-C5 -109°; C6 on C7 equatorial; C13 on C12 equatorial,0.41
3,O1-C2-O3-H17 0°; O1-C2-C4-C5 107°; C6 on C7 equatorial; C13 on C12 equatorial,2.74
4,O1-C2-O3-H17 -1°; O1-C2-C4-C5 -22°; C6 on C7 equatorial; C13 on C12 equatorial,8.56
5,O1-C2-O3-H17 0°; O1-C2-C4-C5 123°; C6 on C7 equatorial; C13 on C12 equatorial,10.86